# Calculated reaction thermochemistry (gas phase, 298.15 K, ±0.8 kcal/mol)

reaction,ΔH (kcal/mol),ΔG (kcal/mol)
NC(=O)C1CC(Cc2ccccc2)C(=O)O1 + ClCl → NC(=O)C1CC(Cc2ccccc2Cl)C(=O)O1 + Cl,-28.6,-28.3
NC(=O)C1CC(Cc2ccccc2)C(=O)O1 + O[N+](=O)[O-] → NC(=O)C1CC(Cc2ccccc2[N+](=O)[O-])C(=O)O1 + O,-27.0,-25.9
NC(=O)C1CC(Cc2ccccc2)OC1=O + C → CC1CC(C(N)=O)C(=O)O1 + Cc1ccccc1,4.3,0.3
NC(=O)C1CC(Cc2ccccc2)OC1=O + O → N + O=C(O)C1CC(Cc2ccccc2)OC1=O,5.6,5.2
NC(=O)C1CC(Cl)C(=O)O1 + ClCl → NC(=O)C1(Cl)CC(Cl)C(=O)O1 + Cl,-27.8,-27.1
NC(=O)C1CC(Cl)C(=O)O1 + ClCl → NC(=O)C1OC(=O)C(Cl)C1Cl + Cl,-24.9,-24.0
NC(=O)C1CC(F)OC1=O + O → N + O=C(O)C1CC(F)OC1=O,5.1,5.4
NC(=O)C1CC(F)OC1=O + ClCl → NC(=O)C1CC(F)(Cl)OC1=O + Cl,-27.8,-27.0